Conformers of NN[C@H]1CC[C@H]2CCC[C@@H](CS[C@@H]3C[C@@H]4CC[C@@H]4C3)[C@H]2CN1, calculated (gas phase, atoms numbered as in the SMILES, hydrogens last, ±0.4 kJ/mol):

conformer	shape	relative energy (kJ/mol)
1	H23-N1-N2-C3 -153°; N1-N2-C3-C4 73°; C9-C10-C11-S12 179°; C10-C11-S12-C13 56°; C11-S12-C13-C14 177°; C5 on C6 equatorial; C11 on C10 equatorial; C21 on C20 axial	0.00
2	H23-N1-N2-C3 -153°; N1-N2-C3-C4 73°; C9-C10-C11-S12 178°; C10-C11-S12-C13 63°; C11-S12-C13-C14 -92°; C5 on C6 equatorial; C11 on C10 equatorial; C21 on C20 axial	2.40
3	H23-N1-N2-C3 -170°; N1-N2-C3-C4 177°; C9-C10-C11-S12 -66°; C10-C11-S12-C13 -67°; C11-S12-C13-C14 -57°; C5 on C6 equatorial; C11 on C10 equatorial; C21 on C20 axial	2.85
4	H23-N1-N2-C3 80°; N1-N2-C3-C4 167°; C9-C10-C11-S12 -68°; C10-C11-S12-C13 -65°; C11-S12-C13-C14 -53°	19.52
5	H23-N1-N2-C3 -93°; N1-N2-C3-C4 -74°; C9-C10-C11-S12 -57°; C10-C11-S12-C13 -63°; C11-S12-C13-C14 -148°	27.04